# Electron affinities of radicals, calculated (gas phase, 298.15 K, ±0.5 kcal/mol)

radical: anion | electron affinity (kcal/mol)
[NH]CC1CC=CCC1: [NH-]CC1CC=CCC1 | 18.7
O=C[C]1CC=CCC1: O=C[C-]1CC=CCC1 | 37.9
[O]C1C=CCCC1: [O-]C1C=CCCC1 | 44.9